Calculated geometry (isolated molecules, Å, at the energy minimum)

32
C10H16O6
H 2.360 -1.032 1.047
H 0.746 3.944 0.333
C -2.702 -0.358 -0.846
H 1.757 1.182 1.850
H 1.867 -2.539 -1.006
H -1.482 -2.418 0.361
H 3.117 1.308 0.753
H -0.021 1.120 -1.467
O -2.403 -1.742 -1.048
H -2.589 1.164 0.625
H 1.827 2.384 -0.897
C 1.255 2.090 -0.015
C 1.516 -1.590 -1.428
H -0.407 0.805 1.517
C 2.054 1.081 0.805
O 0.613 -1.819 2.456
O 0.193 -1.334 -0.982
C 0.005 -1.804 1.418
O 2.270 -0.523 -0.960
C 1.825 -0.348 0.387
H -2.409 -0.452 1.260
O 1.098 3.215 0.848
H 1.525 -1.609 -2.513
H -3.787 -0.293 -0.786
H -0.821 2.354 -0.501
C -2.109 0.200 0.437
O -0.995 -2.649 1.180
C -0.103 1.532 -0.460
H -2.381 0.219 -1.716
H -1.544 -1.771 -1.483
C 0.322 -0.770 0.333
C -0.597 0.453 0.498

Structure: O=C(O)[C@]12OCO[C@H]1C[C@H](O)C[C@H]2CCO

32
C10H16O6
C 0.354 -1.008 1.749
O 1.043 -1.995 1.680
H -0.587 3.144 0.561
H -0.262 0.513 2.758
H -1.543 1.586 1.785
C -0.327 -0.470 0.488
H 2.015 -1.321 -2.616
H 1.142 -2.674 -0.817
C -2.552 -0.539 -0.170
H -1.001 -2.482 0.147
C -0.653 -1.639 -0.458
C 1.656 0.037 -0.999
O 0.347 -0.271 -3.025
H -0.007 -2.746 -2.158
H -3.144 -1.308 0.336
C 0.432 -2.092 -1.404
C 1.159 -0.934 -2.063
H 2.352 -0.481 -0.333
C 0.005 2.674 1.350
O -0.870 2.054 2.296
H -3.187 0.237 -0.590
H 1.702 2.360 0.143
H -0.182 1.108 -0.908
C 0.504 0.639 -0.196
H 0.520 3.462 1.895
O -1.650 0.035 0.778
O -1.769 -1.100 -1.178
C 1.032 1.734 0.739
H 2.201 0.846 -1.487
H 1.648 1.298 1.529
O 0.189 -0.352 2.888
H -0.564 -0.313 -2.721

Structure: O=C(O)[C@]12OCO[C@H]1C[C@@H](O)C[C@@H]2CCO

32
C10H16O6
H -0.838 -0.902 2.756
C 0.295 -0.967 0.207
H -2.271 -2.931 1.508
O -1.244 0.422 -1.970
C -1.378 0.659 -0.796
O -1.046 -1.839 2.686
H -1.294 -2.138 -0.660
O 2.810 -0.125 -2.554
C -0.572 2.227 1.665
C 2.157 0.048 -1.309
C 1.160 -1.091 -1.062
H 2.137 -0.121 -3.239
C -1.699 -2.006 1.441
H 2.306 2.200 -1.240
H -0.016 2.389 2.590
O -2.518 1.150 -0.288
H 0.825 1.612 -2.016
C 1.524 1.444 -1.198
C -0.724 -2.102 0.274
H -2.408 -1.191 1.276
O 0.174 2.640 0.539
H 1.720 -2.025 -1.012
C -0.297 0.440 0.266
H -3.114 1.259 -1.042
O -0.792 0.811 1.546
H -0.170 -3.041 0.344
H -1.519 2.760 1.664
H 0.940 -1.036 1.087
H 0.500 -1.154 -1.928
H 2.958 -0.016 -0.569
C 0.830 1.453 0.131
H 1.561 1.172 0.903

Structure: O=C(O)[C@]12OCO[C@@H]1C[C@H](O)C[C@@H]2CCO

38
C13H20N2O2Si
H 2.138 2.249 -2.609
H 2.516 4.425 0.829
H 0.915 -2.030 -0.434
C 1.288 -1.731 -1.413
H 0.621 -2.030 2.135
H 2.219 0.185 -3.851
H -2.605 0.229 1.656
C -0.214 0.494 2.438
H 1.025 -2.529 -2.111
H -1.057 -0.717 3.920
C 1.911 2.326 -1.553
C 2.128 3.540 0.341
C 0.909 1.486 0.437
C 1.132 0.171 -3.768
C -2.446 -0.695 2.211
H -3.218 -0.764 2.974
H -1.705 -0.288 -0.982
H 2.376 -1.672 -1.367
Si 0.570 -0.113 -2.012
C 1.163 1.316 -0.940
N 0.170 0.507 1.117
C 1.402 2.620 1.084
N 2.396 3.421 -0.959
C -1.026 -0.726 2.835
C -0.456 -2.039 2.287
C -2.456 -1.912 1.276
H -2.922 -2.774 1.764
H -0.721 -2.871 2.947
O -1.085 -2.203 1.023
H -1.713 0.742 -2.410
H -2.944 -1.738 0.321
H 0.764 -0.644 -4.395
H -1.661 -1.015 -2.584
H 1.221 2.779 2.132
H 0.747 1.105 -4.178
H -0.119 -0.300 0.584
C -1.300 -0.175 -1.988
O 0.037 1.372 3.239

Structure: C[Si](C)(C)c1cnccc1NC(=O)[C@H]1CCOC1